Calculated positions (Å), a molecule relaxed and distorted. Atoms in the order of the SMILES, hydrogens last

CC(=O)C[C@H](O)NC(C)=O

Relaxed:
atom	x (Å)	y (Å)	z (Å)
C1	-1.528	2.207	1.584
C2	-1.005	0.807	1.500
O3	-1.733	-0.159	1.377
C4	0.501	0.619	1.530
C5	1.022	0.299	0.139
O6	0.717	1.397	-0.691
N7	0.430	-0.929	-0.344
C8	0.756	-1.353	-1.591
C9	0.033	-2.570	-2.098
O10	1.601	-0.769	-2.258
H11	-1.202	2.667	2.519
H12	-2.611	2.211	1.521
H13	-1.091	2.785	0.769
H14	0.733	-0.211	2.196
H15	1.004	1.518	1.880
H16	2.103	0.151	0.166
H17	1.096	1.174	-1.551
H18	-0.426	-1.240	0.089
H19	-0.522	-2.296	-2.993
H20	0.771	-3.316	-2.380
H21	-0.647	-2.991	-1.363

124.1 kJ/mol higher:
atom	x (Å)	y (Å)	z (Å)
C1	-1.555	2.146	1.530
C2	-1.015	0.825	1.537
O3	-1.713	-0.218	1.491
C4	0.507	0.651	1.501
C5	1.033	0.342	0.135
O6	0.765	1.395	-0.730
N7	0.479	-0.949	-0.352
C8	0.743	-1.360	-1.593
C9	0.061	-2.602	-2.126
O10	1.527	-0.767	-2.245
H11	-1.235	2.670	2.585
H12	-2.560	2.221	1.547
H13	-1.110	2.698	0.750
H14	0.747	-0.192	2.139
H15	0.947	1.552	1.936
H16	2.037	0.119	0.155
H17	1.087	1.196	-1.532
H18	-0.403	-1.231	0.139
H19	-0.499	-2.355	-2.959
H20	0.766	-3.302	-2.303
H21	-0.704	-2.952	-1.375